**Bond strengths of CC(=O)CC(CCN)c1ccccc1, computed (gas phase, 298.15 K, ±2 kJ/mol)**

bond	radicals formed	bond dissociation enthalpy (kJ/mol)
C-H	CC(=O)CC(CCN)c1cc[c]cc1 + hydrogen atom ([H])	471
C-H	CC(=O)CC(CCN)c1[c]cccc1 + hydrogen atom ([H])	469
C-H	CC(=O)CC(CCN)c1c[c]ccc1 + hydrogen atom ([H])	469
C-C	CC(=O)C[CH]CCN + phenyl radical ([c]1ccccc1)	422
C-H	CC(=O)CC([CH]CN)c1ccccc1 + hydrogen atom ([H])	418
N-H	CC(=O)CC(CC[NH])c1ccccc1 + hydrogen atom ([H])	416
C-H	[CH2]C(=O)CC(CCN)c1ccccc1 + hydrogen atom ([H])	402
C-H	CC(=O)[CH]C(CCN)c1ccccc1 + hydrogen atom ([H])	386
C-H	CC(=O)CC(C[CH]N)c1ccccc1 + hydrogen atom ([H])	381
C-H	CC(=O)C[C](CCN)c1ccccc1 + hydrogen atom ([H])	367
C-N	[CH2]CC(CC(C)=O)c1ccccc1 + amino radical ([NH2])	359
C-C	methyl radical ([CH3]) + NCCC(C[C]=O)c1ccccc1	352
C-C	acetyl radical (C[C]=O) + [CH2]C(CCN)c1ccccc1	350
C-C	[CH2]C(CC(C)=O)c1ccccc1 + [CH2]N	345
C-C	CC(=O)C[CH]c1ccccc1 + [CH2]CN	324
C-C	[CH2]C(C)=O + NCC[CH]c1ccccc1	301